Conformers (computed, gas phase, atoms numbered as in the SMILES, hydrogens last, from a machine-learned potential, ±0.004 eV)

**CC(=O)NN1CCNCC1**

conformer  shape                                                  energy above the lowest (eV)
1          C1-C2-N4-N5 0°; C2-N4-N5-C6 119°; N4 on N5 equatorial  0.000
2          C1-C2-N4-N5 2°; C2-N4-N5-C6 116°; N4 on N5 axial       0.082
3          C1-C2-N4-N5 -1°; C2-N4-N5-C6 119°; N4 on N5 axial      0.134
4          C1-C2-N4-N5 -3°; C2-N4-N5-C6 63°; N4 on N5 equatorial  0.217
5          C1-C2-N4-N5 -175°; C2-N4-N5-C6 -148°; N4 on N5 axial   0.254

**CC(=O)ON1CCN(Br)CC1**

conformer  shape                                                                          energy above the lowest (eV)
1          C1-C2-O4-N5 180°; C2-O4-N5-C6 122°; O4 on N5 axial; Br9 on N8 equatorial       0.000
2          C1-C2-O4-N5 0°; C2-O4-N5-C6 121°; O4 on N5 axial; Br9 on N8 equatorial         0.020
3          C1-C2-O4-N5 0°; C2-O4-N5-C6 121°; O4 on N5 equatorial; Br9 on N8 axial         0.044
4          C1-C2-O4-N5 179°; C2-O4-N5-C6 -63°; O4 on N5 equatorial; Br9 on N8 equatorial  0.055
5          C1-C2-O4-N5 -180°; C2-O4-N5-C6 -122°; O4 on N5 axial; Br9 on N8 axial          0.062

**CC(=O)ON1CCN(C(=O)O)CC1**

conformer  shape                                                                      energy above the lowest (eV)
1          C1-C2-O4-N5 177°; C2-O4-N5-C6 -158°; C7-N8-C9-O10 -3°; N8-C9-O11-H21 179°  0.000
2          C1-C2-O4-N5 178°; C2-O4-N5-C6 86°; C7-N8-C9-O10 169°; N8-C9-O11-H21 -179°  0.002
3          C1-C2-O4-N5 -176°; C2-O4-N5-C6 157°; C7-N8-C9-O10 -9°; N8-C9-O11-H21 178°  0.071
4          C1-C2-O4-N5 0°; C2-O4-N5-C6 123°; C7-N8-C9-O10 -175°; N8-C9-O11-H21 178°   0.087
5          C1-C2-O4-N5 1°; C2-O4-N5-C6 -121°; C7-N8-C9-O10 -11°; N8-C9-O11-H21 177°   0.124

**CC(=O)ON1CCN(C(C)C)CC1**

conformer  shape                                                                                              energy above the lowest (eV)
1          C1-C2-O4-N5 -176°; C2-O4-N5-C6 -87°; C7-N8-C9-C10 -164°; O4 on N5 equatorial; C9 on N8 equatorial  0.000
2          C1-C2-O4-N5 180°; C2-O4-N5-C6 -122°; C7-N8-C9-C10 -180°; O4 on N5 equatorial; C9 on N8 equatorial  0.045
3          C1-C2-O4-N5 0°; C2-O4-N5-C6 -121°; C7-N8-C9-C10 -163°; O4 on N5 equatorial; C9 on N8 equatorial    0.064
4          C1-C2-O4-N5 0°; C2-O4-N5-C6 -122°; C7-N8-C9-C10 -59°; O4 on N5 equatorial; C9 on N8 equatorial     0.072
5          C1-C2-O4-N5 -180°; C2-O4-N5-C6 119°; C7-N8-C9-C10 -71°; O4 on N5 axial; C9 on N8 equatorial        0.108

**CC(=O)ON1CCN(C2CC2)CC1**

conformer  shape                                                                                             energy above the lowest (eV)
1          C1-C2-O4-N5 -177°; C2-O4-N5-C6 157°; C7-N8-C9-C10 83°; O4 on N5 equatorial; C9 on N8 equatorial   0.000
2          C1-C2-O4-N5 0°; C2-O4-N5-C6 -121°; C7-N8-C9-C10 -152°; O4 on N5 equatorial; C9 on N8 equatorial   0.065
3          C1-C2-O4-N5 180°; C2-O4-N5-C6 -122°; C7-N8-C9-C10 151°; O4 on N5 equatorial; C9 on N8 axial       0.139
4          C1-C2-O4-N5 -179°; C2-O4-N5-C6 63°; C7-N8-C9-C10 -153°; O4 on N5 equatorial; C9 on N8 equatorial  0.144
5          C1-C2-O4-N5 -178°; C2-O4-N5-C6 -86°; C7-N8-C9-C10 50°; O4 on N5 equatorial; C9 on N8 equatorial   0.184

**CC(=O)ON1CCN(C=O)CC1**

conformer  shape                                                  energy above the lowest (eV)
1          C1-C2-O4-N5 -172°; C2-O4-N5-C6 157°; C7-N8-C9-O10 -3°  0.000
2          C1-C2-O4-N5 177°; C2-O4-N5-C6 -158°; C7-N8-C9-O10 2°   0.003
3          C1-C2-O4-N5 176°; C2-O4-N5-C6 85°; C7-N8-C9-O10 -178°  0.074
4          C1-C2-O4-N5 0°; C2-O4-N5-C6 -124°; C7-N8-C9-O10 -177°  0.098